Enthalpies of homolysis of SCNCS, computed (isolated molecules, 298.15 K, from a machine-learned potential, ±0.4 kcal/mol):

bond	radicals formed	enthalpy of homolysis (kcal/mol)
C-S	sulfanyl radical, [SH] + [CH2]NCS	67.7
C-N	[CH2]S + [NH]CS	78.0
S-H	[S]CNCS + hydrogen atom, [H]	87.0
C-H	S[CH]NCS + hydrogen atom, [H]	89.4
N-H	SC[N]CS + hydrogen atom, [H]	95.4